**Isomers (calculated, gas phase, 298.15 K)**

C14H27NO2 (±0.7 kcal/mol):

isomer: ΔH relative to the lowest isomer listed (kcal/mol)
COC1(O[C@@H]2CNC[C@H](C(C)C)C2)CCCC1: 0.0
CO[C@@]12CCCC[C@@H](C[C@H](O)C(C)C)[C@@H]1CN2: 10.1

C3H6N2O (±0.16 kcal/mol):

CC(=O)/N=C\N: 0.0
CC(=O)/N=C/N: 1.3

C6H10ClF2N (±0.2 kcal/mol):

CN(/C=C/C(F)F)CCCl: 0.0
CN(/C=C\C(F)F)CCCl: 5.1

C10H17OP (±0.5 kcal/mol):

CP(C)[C@H]1C=C[C@@H](CCO)C=C1: 0.0
COC[C@H]1C=C[C@H](P(C)C)C=C1: 10.0
CP(C)/C=C/[C@@H](C=O)C1CCC1: 15.8
C=CCC(=C)CO/C=C/P(C)C: 26.0
C=CO[C@@H](/C=C\P(C)C)C1CC1: 33.3
C=C[C@@H](O/C=C\C1CC1)P(C)C: 36.6